Bonds broken and formed, computed (isolated molecules, 298.15 K, bond dissociation enthalpies in kJ/mol, machine-learned potential, ±3 kJ/mol):

C=CCNC(=O)c1cccc(OC(C)=O)c1 + [H][H] -> C=CCNC(=O)c1cccc(OC=O)c1 + C: ΔH -22.5 kJ/mol
  broken: C-C in C=CCNC(=O)c1cccc(OC(C)=O)c1 391.3, H-H in [H][H] 435.4
  formed: C-H in C=CCNC(=O)c1cccc(OC=O)c1 411.2, C-H in C 438.0

C=CCNC(=O)c1cccc(SC)c1 + N -> CSc1cccc(C(N)=O)c1 + C=CCN: ΔH 21.6 kJ/mol
  broken: C-N in C=CCNC(=O)c1cccc(SC)c1 404.0, N-H in N 448.6
  formed: C-N in CSc1cccc(C(N)=O)c1 410.8, N-H in C=CCN 420.2